Calculated positions (Å), relaxed molecules. Atoms in the order of the SMILES, hydrogens last

## C=C(C)C(C)=C=O

atom,x (Å),y (Å),z (Å)
C1,1.536,-0.525,0.643
C2,0.236,-0.541,0.316
C3,-0.646,-1.714,0.636
C4,-0.383,0.592,-0.374
C5,0.396,1.825,-0.752
C6,-1.667,0.538,-0.683
O7,-2.796,0.506,-0.962
H8,1.981,-1.368,1.151
H9,2.176,0.315,0.414
H10,-1.488,-1.409,1.258
H11,-0.088,-2.481,1.167
H12,-1.055,-2.152,-0.275
H13,0.822,2.291,0.136
H14,1.213,1.566,-1.425
H15,-0.236,2.556,-1.250

Bonds of each atom but hydrogen, with their lengths:
C1: C2 1.341, H8 1.080, H9 1.081
C2: C1 1.341, C3 1.502, C4 1.464
C3: C2 1.502, H10 1.090, H11 1.087, H12 1.090
C4: C2 1.464, C5 1.507, C6 1.322
C5: C4 1.507, H13 1.090, H14 1.090, H15 1.087
C6: C4 1.322, O7 1.163
O7: C6 1.163

Double bonds: C1=C2, C4=C6, C6=O7

## O=C(CF)SCc1ccc(F)cc1

atom,x (Å),y (Å),z (Å)
O1,-2.186,1.273,-0.136
C2,-2.469,0.228,0.398
C3,-3.778,-0.462,0.075
F4,-3.945,-1.613,0.808
S5,-1.466,-0.612,1.577
C6,-0.056,0.535,1.580
C7,0.940,0.250,0.495
C8,1.867,-0.782,0.643
C9,2.791,-1.062,-0.355
C10,2.771,-0.292,-1.504
F11,3.662,-0.554,-2.474
C12,1.867,0.739,-1.688
C13,0.948,1.003,-0.678
H14,-4.592,0.225,0.297
H15,-3.784,-0.710,-0.986
H16,-0.461,1.540,1.494
H17,0.392,0.415,2.566
H18,1.869,-1.376,1.547
H19,3.516,-1.856,-0.254
H20,1.890,1.315,-2.600
H21,0.223,1.794,-0.804

Bonds of each atom but hydrogen, with their lengths:
O1: C2 1.207
C2: O1 1.207, C3 1.515, S5 1.761
C3: C2 1.515, F4 1.375, H14 1.088, H15 1.090
F4: C3 1.375
S5: C2 1.761, C6 1.818
C6: S5 1.818, C7 1.500, H16 1.087, H17 1.090
C7: C6 1.500, C8 1.395, C13 1.394
C8: C7 1.395, C9 1.389, H18 1.082
C9: C8 1.389, C10 1.383, H19 1.080
C10: C9 1.383, F11 1.343, C12 1.383
F11: C10 1.343
C12: C10 1.383, C13 1.391, H20 1.079
C13: C7 1.394, C12 1.391, H21 1.080

Double bond: O1=C2
Aromatic bonds: C7:C8, C7:C13, C8:C9, C9:C10, C10:C12, C12:C13

## O=C[C@H](Br)C[SiH3]

atom,x (Å),y (Å),z (Å)
O1,-1.332,0.623,1.651
C2,-0.283,0.056,1.815
C3,0.783,-0.035,0.746
Br4,2.312,0.906,1.560
C5,0.389,0.562,-0.580
Si6,-0.831,-0.498,-1.550
H7,-0.024,-0.422,2.774
H8,1.138,-1.062,0.668
H9,-0.035,1.554,-0.421
H10,1.276,0.676,-1.203
H11,-1.125,0.177,-2.827
H12,-2.079,-0.733,-0.807
H13,-0.191,-1.801,-1.828

Bonds of each atom but hydrogen, with their lengths:
O1: C2 1.204
C2: O1 1.204, C3 1.512, H7 1.102
C3: C2 1.512, Br4 1.971, C5 1.507, H8 1.089
Br4: C3 1.971
C5: C3 1.507, Si6 1.885, H9 1.090, H10 1.090
Si6: C5 1.885, H11 1.474, H12 1.471, H13 1.478

Double bond: O1=C2

C3 [C@H]: H8, Br4, C5 anticlockwise seen from C2

## OCCC=C=CCc1ccccc1

atom,x (Å),y (Å),z (Å)
O1,2.149,-0.829,-0.028
C2,2.926,0.350,-0.026
C3,2.360,1.423,-0.948
C4,1.061,1.972,-0.428
C5,-0.112,1.761,-0.968
C6,-1.290,1.575,-1.507
C7,-2.227,0.436,-1.170
C8,-1.709,-0.471,-0.091
C9,-1.085,-1.676,-0.405
C10,-0.577,-2.499,0.597
C11,-0.686,-2.119,1.929
C12,-1.305,-0.916,2.254
C13,-1.811,-0.099,1.251
H14,1.241,-0.600,0.199
H15,3.026,0.751,0.989
H16,3.917,0.055,-0.367
H17,3.088,2.235,-1.024
H18,2.219,1.000,-1.942
H19,1.107,2.567,0.481
H20,-1.641,2.287,-2.247
H21,-2.421,-0.140,-2.077
H22,-3.185,0.862,-0.864
H23,-0.989,-1.970,-1.442
H24,-0.086,-3.425,0.335
H25,-0.289,-2.754,2.708
H26,-1.395,-0.615,3.289
H27,-2.288,0.839,1.505

Bonds of each atom but hydrogen, with their lengths:
O1: C2 1.412, H14 0.964
C2: O1 1.412, C3 1.524, H15 1.096, H16 1.089
C3: C2 1.524, C4 1.503, H17 1.093, H18 1.089
C4: C3 1.503, C5 1.308, H19 1.087
C5: C4 1.308, C6 1.309
C6: C5 1.309, C7 1.513, H20 1.085
C7: C6 1.513, C8 1.502, H21 1.092, H22 1.092
C8: C7 1.502, C9 1.393, C13 1.396
C9: C8 1.393, C10 1.393, H23 1.082
C10: C9 1.393, C11 1.389, H24 1.080
C11: C10 1.389, C12 1.391, H25 1.081
C12: C11 1.391, C13 1.389, H26 1.082
C13: C8 1.396, C12 1.389, H27 1.083

Double bonds: C4=C5, C5=C6
Aromatic bonds: C8:C9, C8:C13, C9:C10, C10:C11, C11:C12, C12:C13